Conformers of O=C(/C=C(/O)C1CCC1)COc1ccccc1, calculated (isolated molecules, atoms numbered as in the SMILES, hydrogens last, ±0.1 kcal/mol)

conformer	shape	energy above the lowest (kcal/mol)
1	O1-C2-C3-C4 8°; C3-C4-O5-H19 1°; C3-C4-C6-C7 156°; O1-C2-C10-O11 -160°; C2-C10-O11-C12 73°	0.00
2	O1-C2-C3-C4 7°; C3-C4-O5-H19 2°; C3-C4-C6-C7 -94°; O1-C2-C10-O11 179°; C2-C10-O11-C12 179°	0.99
3	O1-C2-C3-C4 -4°; C3-C4-O5-H19 1°; C3-C4-C6-C7 -176°; O1-C2-C10-O11 155°; C2-C10-O11-C12 -69°	1.25
4	O1-C2-C3-C4 -3°; C3-C4-O5-H19 177°; C3-C4-C6-C7 -174°; O1-C2-C10-O11 -174°; C2-C10-O11-C12 -179°	1.91
5	O1-C2-C3-C4 -5°; C3-C4-O5-H19 -1°; C3-C4-C6-C7 -174°; O1-C2-C10-O11 -172°; C2-C10-O11-C12 -179°	2.32